Calculated bonds broken and formed (isolated molecules, 298.15 K, bond dissociation enthalpies in kJ/mol, ±1.9 kJ/mol):

O=[N+]([O-])CC(F)F + hydrogen fluoride, F -> O=[N+]([O-])CF + FCF: ΔH 71.3 kJ/mol
  broken: C-C in O=[N+]([O-])CC(F)F 381.3, F-H in hydrogen fluoride, F 570.3
  formed: C-F in O=[N+]([O-])CF 455.2, C-H in FCF 425.1